Bond dissociation enthalpy by substituent (computed, gas phase, 298.15 K, machine-learned potential, ±0.6 kcal/mol)

substituent: molecule | product | bond dissociation enthalpy (kcal/mol)
tert-butyl: COC(CC(C)(C)C)(OC)c1ccc(C#N)cc1 | [CH3] + COC([O])(CC(C)(C)C)c1ccc(C#N)cc1 | 82.6
methylthio: COC(CSC)(OC)c1ccc(C#N)cc1 | [CH3] + COC([O])(CSC)c1ccc(C#N)cc1 | 83.3
vinyl: C=CCC(OC)(OC)c1ccc(C#N)cc1 | C=CCC([O])(OC)c1ccc(C#N)cc1 + [CH3] | 84.3
H: COC(C)(OC)c1ccc(C#N)cc1 | [CH3] + COC(C)([O])c1ccc(C#N)cc1 | 84.5
ethynyl: C#CCC(OC)(OC)c1ccc(C#N)cc1 | C#CCC([O])(OC)c1ccc(C#N)cc1 + [CH3] | 85.5
trifluoromethyl: COC(CC(F)(F)F)(OC)c1ccc(C#N)cc1 | [CH3] + COC([O])(CC(F)(F)F)c1ccc(C#N)cc1 | 86.2

H: CCCOP(=O)(O)O | [CH2]C + [CH2]OP(=O)(O)O | 90.6
benzyl: O=P(O)(O)OCCCCc1ccccc1 | [CH2]OP(=O)(O)O + [CH2]CCc1ccccc1 | 92.3
fluoro: O=P(O)(O)OCCCF | [CH2]OP(=O)(O)O + [CH2]CF | 92.9
ethynyl: C#CCCCOP(=O)(O)O | C#CC[CH2] + [CH2]OP(=O)(O)O | 93.1
carboxy: O=C(O)CCCOP(=O)(O)O | [CH2]CC(=O)O + [CH2]OP(=O)(O)O | 94.4
acetyl: CC(=O)CCCOP(=O)(O)O | [CH2]CC(C)=O + [CH2]OP(=O)(O)O | 94.7
dimethylamino: CN(C)CCCOP(=O)(O)O | [CH2]CN(C)C + [CH2]OP(=O)(O)O | 98.7

isopropyl: CSc1cccnc1C(C)C | CSc1cc[c]nc1C(C)C + [H] | 106.9
dimethylamino: CSc1cccnc1N(C)C | CSc1cc[c]nc1N(C)C + [H] | 107.0
ethyl: CCc1ncccc1SC | CCc1n[c]ccc1SC + [H] | 107.1
methyl: CSc1cccnc1C | CSc1cc[c]nc1C + [H] | 107.2
ethynyl: C#Cc1ncccc1SC | C#Cc1n[c]ccc1SC + [H] | 107.6
methylthio: CSc1cccnc1SC | CSc1cc[c]nc1SC + [H] | 107.6
dimethylphosphoryl: CSc1cccnc1P(C)(C)=O | CSc1cc[c]nc1P(C)(C)=O + [H] | 107.7
acetamido: CSc1cccnc1NC(C)=O | CSc1cc[c]nc1NC(C)=O + [H] | 107.7
aminomethyl: CSc1cccnc1CN | CSc1cc[c]nc1CN + [H] | 108.1
4-nitrophenyl: CSc1cccnc1-c1ccc([N+](=O)[O-])cc1 | CSc1cc[c]nc1-c1ccc([N+](=O)[O-])cc1 + [H] | 108.2
peroxycarboxy: CSc1cccnc1C(=O)OO | CSc1cc[c]nc1C(=O)OO + [H] | 108.6
methylsulfonyloxy: CSc1cccnc1OS(C)(=O)=O | CSc1cc[c]nc1OS(C)(=O)=O + [H] | 109.8